A relaxed molecule: calculated positions (Å); atoms in the order of the SMILES, hydrogens last

CS(=O)(=O)/C=C\[C@@H](C=O)CO

C7 [C@@H]: H17, C8, C10 clockwise seen from C6
C5=C6 Z: S2 and C7 on the same side

atom x y z
C1 -0.417 0.443 3.197
S2 -0.452 1.362 1.691
O3 -1.644 0.992 0.980
O4 -0.204 2.736 2.006
C5 0.955 0.767 0.826
C6 0.945 0.009 -0.274
C7 -0.223 -0.542 -1.040
C8 -0.729 0.532 -1.993
O9 -0.734 0.399 -3.194
C10 0.172 -1.800 -1.807
O11 1.254 -1.571 -2.685
H12 -0.552 -0.611 2.974
H13 0.526 0.626 3.704
H14 -1.246 0.820 3.794
H15 1.886 1.116 1.256
H16 1.907 -0.224 -0.717
H17 -1.052 -0.747 -0.361
H18 -1.097 1.451 -1.514
H19 0.494 -2.570 -1.109
H20 -0.700 -2.175 -2.347
H21 0.912 -1.011 -3.388